Calculated bond lengths and angles (gas phase, atoms numbered as in the SMILES, hydrogens last)

C=CC(=O)OCCl:

| bond | length (Å) |
| --- | --- |
| C1=C2 | 1.332 |
| C2-C3 | 1.477 |
| C3=O4 | 1.200 |
| C3-O5 | 1.364 |
| O5-C6 | 1.403 |
| C6-Cl7 | 1.778 |

| angle | value (degrees) |
| --- | --- |
| C1-C2-C3 | 119.9 |
| C2-C3-O4 | 126.4 |
| C2-C3-O5 | 110.2 |
| O4-C3-O5 | 123.4 |
| C3-O5-C6 | 115.3 |
| O5-C6-Cl7 | 111.0 |

C=CC(=O)OCO:

| bond | length (Å) |
| --- | --- |
| C1=C2 | 1.332 |
| C2-C3 | 1.478 |
| C3=O4 | 1.211 |
| C3-O5 | 1.342 |
| O5-C6 | 1.440 |
| C6-O7 | 1.379 |

| angle | value (degrees) |
| --- | --- |
| C1-C2-C3 | 120.2 |
| C2-C3-O4 | 125.3 |
| C2-C3-O5 | 111.5 |
| O4-C3-O5 | 123.2 |
| C3-O5-C6 | 113.7 |
| O5-C6-O7 | 112.3 |

C=CC(=O)OCOC(C)=O:

| bond | length (Å) |
| --- | --- |
| C1=C2 | 1.333 |
| C2-C3 | 1.476 |
| C3=O4 | 1.203 |
| C3-O5 | 1.359 |
| O5-C6 | 1.410 |
| C6-O7 | 1.411 |
| O7-C8 | 1.361 |
| C8-C9 | 1.496 |
| C8=O10 | 1.200 |

| angle | value (degrees) |
| --- | --- |
| C1-C2-C3 | 123.7 |
| C2-C3-O4 | 123.9 |
| C2-C3-O5 | 112.4 |
| O4-C3-O5 | 123.7 |
| C3-O5-C6 | 115.5 |
| O5-C6-O7 | 110.4 |
| C6-O7-C8 | 115.3 |
| O7-C8-C9 | 110.4 |
| O7-C8-O10 | 123.4 |
| C9-C8-O10 | 126.2 |